**Computed vibrations of CS(=O)(=O)[C@@H]1CC[C@H](C(F)(F)F)CC1, C8H13F3O2S (isolated molecules, harmonic)**

Harmonic vibrations (cm^-1): 34, 51, 57, 154, 168, 185, 193, 227, 247, 256, 321, 336, 352, 387, 398, 450, 460, 481, 513, 562, 575, 611, 683, 736, 773, 801, 832, 874, 922, 929, 954, 968, 974, 1022, 1062, 1099, 1105, 1121, 1156, 1174, 1181, 1189, 1238, 1251, 1300, 1320, 1328, 1332, 1344, 1351, 1365, 1376, 1384, 1397, 1400, 1438, 1461, 1464, 1488, 1498, 1499, 1516, 3029, 3032, 3034, 3056, 3063, 3064, 3068, 3086, 3109, 3116, 3125, 3167, 3180
Zero-point energy: 135.0 kcal/mol
Entropy at 298.15 K (vibrations below 60 cm^-1 counted as 60): 483.0 J/(mol K)
Rotational constants (GHz): 1.368, 0.333, 0.326